## Computed deprotonation enthalpies (gas phase, 298.15 K, ±0.5 kcal/mol)

### SC=COCCCl

{"ion_formed": "[S-]C=COCCCl", "atom": "S", "deprotonation_enthalpy_kcal_per_mol": 344.0}

### Nc1cocc1C1CC1

{"ion_formed": "[NH-]c1cocc1C1CC1", "atom": "N", "deprotonation_enthalpy_kcal_per_mol": 371.7}